Calculated reaction energies (isolated molecules, 298.15 K, ±1.8 to 4 kJ/mol)

reaction	heat of reaction (kJ/mol)	ΔG (kJ/mol)	log10 K
FC(F)C1CCCOC1 + C → CC1CCCOC1 + FCF	33.6	26.5	-4.6
FC(F)C1CCCOC1 + ClCl → FC(F)C1COCC(Cl)C1 + Cl	-124.5	-121.7	21.3
FC(F)C1CCCOC1 + ClCl → FC(F)C1COCCC1Cl + Cl	-128.8	-126.1	22.1
O=C(O)COC(=O)NCS → COC(=O)NCS + O=C=O	-32.1	-78.8	13.8
O=C(O)COC(=O)NCS + ClCl → O=C(NCS)OC(Cl)C(=O)O + Cl	-101.5	-98.7	17.3
O=C(O)COC(=O)NCS + ClCl → O=C(O)COC(=O)NC(S)Cl + Cl	-111.7	-109.2	19.1
O=C(O)COC(=O)NCS + O → O=C(O)CO + O=C(O)NCS	4.1	-3.3	0.6
O=C(O)COC(=O)NCS + CO → COC(=O)COC(=O)NCS + O	-21.9	-16.4	2.9
O=C(O)COC(=O)NCS + CN → CNC(=O)COC(=O)NCS + O	-31.3	-30.3	5.3
O=C(O)COC(=O)NCS + C → CCOC(=O)NCS + O=CO	24.3	15.0	-2.6
O=C(O)COC(=O)NCS + O → NCS + O=C(O)COC(=O)O	35.8	29.3	-5.1
ClCNc1ccc[nH]1 + O[N+](=O)[O-] → O=[N+]([O-])c1cc[nH]c1NCCl + O	-143.7	-136.2	23.9
ClCNc1ccc[nH]1 + ClCl → ClC(Cl)Nc1ccc[nH]1 + Cl	-108.4	-106.2	18.6
ClCNc1ccc[nH]1 + ClCl → ClCNc1cc(Cl)c[nH]1 + Cl	-113.5	-111.2	19.5
ClCNc1ccc[nH]1 + O[N+](=O)[O-] → O=[N+]([O-])c1ccc(NCCl)[nH]1 + O	-129.4	-123.0	21.5
ClCNc1ccc[nH]1 + O → OCNc1ccc[nH]1 + Cl	18.9	21.7	-3.8
ClCNc1ccc[nH]1 + ClCl → ClCNc1[nH]ccc1Cl + Cl	-113.8	-111.6	19.6
C=CCSC=CC1CC1 + BrBr → C=CCSC(Br)C(Br)C1CC1	-111.9	-59.9	10.5
C=CCSC=CC1CC1 + C → C=CC + CSC=CC1CC1	21.3	11.1	-1.9
C=CCSC=CC1CC1 + Br → CC(Br)CSC=CC1CC1	-76.8	-30.2	5.3
C=CCSC=CC1CC1 + [H][H] → C=CCSC=CC(C)C	-153.3	-119.8	21.0
C=CCSC=CC1CC1 + C → C=C + CCSC=CC1CC1	23.3	18.7	-3.3
C=CCSC=CC1CC1 + C=CC=C → C=CCSC1CC=CCC1C1CC1	-160.2	-94.8	16.6
C=CCSC=CC1CC1 + BrBr → BrCC(Br)CSC=CC1CC1	-113.3	-62.5	11.0
C=CCSC=CC1CC1 + ClCl → C=CCSC=CC1(Cl)CC1 + Cl	-117.2	-112.6	19.7
CCC(N)=S + ClCl → NC(=S)CCCl + Cl	-120.7	-117.1	20.5
CCC(N)=S + ClCl → CC(Cl)C(N)=S + Cl	-129.7	-125.3	22.0
CCC(N)=S + C → CCC + NC=S	31.2	25.8	-4.5
CCc1cccc(OCC(F)(F)F)c1 + O[N+](=O)[O-] → CCc1ccc([N+](=O)[O-])c(OCC(F)(F)F)c1 + O	-104.3	-97.3	17.0
CCc1cccc(OCC(F)(F)F)c1 + C → CCOc1cccc(CC)c1 + FC(F)F	17.9	9.5	-1.7
CCc1cccc(OCC(F)(F)F)c1 + O[N+](=O)[O-] → CCc1cc(OCC(F)(F)F)cc([N+](=O)[O-])c1 + O	-127.6	-121.2	21.2
CCc1cccc(OCC(F)(F)F)c1 + ClCl → CCc1cccc(OCC(F)(F)F)c1Cl + Cl	-115.3	-111.2	19.5
CCc1cccc(OCC(F)(F)F)c1 + ClCl → CCc1cccc(OC(Cl)C(F)(F)F)c1 + Cl	-114.9	-111.1	19.5
CCc1cccc(OCC(F)(F)F)c1 + ClCl → FC(F)(F)COc1cccc(CCCl)c1 + Cl	-119.6	-117.2	20.5
CCc1cccc(OCC(F)(F)F)c1 + ClCl → CCc1cc(OCC(F)(F)F)ccc1Cl + Cl	-122.5	-118.9	20.8